Conformers of CN[C@@]1(CC(N)=O)CCC[C@H]1N (calculated, gas phase, atoms numbered as in the SMILES, hydrogens last, machine-learned potential, ±0.1 kcal/mol):

| conformer | shape | relative energy (kcal/mol) |
| --- | --- | --- |
| 1 | C1-N2-C3-C4 -78°; N2-C3-C4-C5 -71°; C3-C4-C5-N6 56°; C4-C5-N6-H19 -19°; C10-C11-N12-H28 -82°; hydrogen bond N2-H···N12 2.17 Å; hydrogen bond N6-H···N2 2.06 Å | 0.00 |
| 2 | C1-N2-C3-C4 -63°; N2-C3-C4-C5 -33°; C3-C4-C5-N6 -60°; C4-C5-N6-H19 176°; C10-C11-N12-H28 -70°; hydrogen bond N6-H···N12 1.97 Å | 0.78 |
| 3 | C1-N2-C3-C4 -54°; N2-C3-C4-C5 -163°; C3-C4-C5-N6 91°; C4-C5-N6-H19 -23°; C10-C11-N12-H28 -47°; hydrogen bond N6-H···N12 2.27 Å | 1.25 |
| 4 | C1-N2-C3-C4 -126°; N2-C3-C4-C5 -61°; C3-C4-C5-N6 79°; C4-C5-N6-H19 -25°; C10-C11-N12-H28 -161°; hydrogen bond N2-H···N12 2.19 Å; hydrogen bond N6-H···N2 2.26 Å | 1.77 |